**Computed electron affinities of radicals (isolated molecules, 298.15 K, ±0.018 eV)**

radical     anion        electron affinity (eV)
O=C[CH]SCS  O=C[CH-]SCS  2.258
O=CCSC[S]   O=CCSC[S-]   2.749